# Bond strengths, computed (gas phase, 298.15 K, machine-learned potential, ±0.5 kcal/mol)

## C=CCS(=O)(=O)NCCN

| bond | radicals formed | bond dissociation enthalpy (kcal/mol) |
| --- | --- | --- |
| C-C | [CH]=C + [CH2]S(=O)(=O)NCCN | 103.2 |
| C-S | [CH2]C=C + NCCN[S](=O)=O | 59.7 |
| N-S | C=CC[S](=O)=O + [NH]CCN | 75.9 |
| C-N | C=CCS([NH])(=O)=O + [CH2]CN | 91.7 |
| C-C | [CH2]NS(=O)(=O)CC=C + [CH2]N | 79.6 |
| C-N | [CH2]CNS(=O)(=O)CC=C + [NH2] | 88.5 |
| C-H | [CH]=CCS(=O)(=O)NCCN + [H] | 111.7 |
| C-H | C=[C]CS(=O)(=O)NCCN + [H] | 110.1 |
| C-H | C=C[CH]S(=O)(=O)NCCN + [H] | 87.9 |
| N-H | C=CCS(=O)(=O)[N]CCN + [H] | 101.7 |
| C-H | C=CCS(=O)(=O)N[CH]CN + [H] | 94.4 |
| C-H | C=CCS(=O)(=O)NC[CH]N + [H] | 93.7 |
| N-H | C=CCS(=O)(=O)NCC[NH] + [H] | 100.0 |

## O=Cc1cccc(C(=O)O)c1

| bond | radicals formed | bond dissociation enthalpy (kcal/mol) |
| --- | --- | --- |
| C-C | [CH]=O + O=C(O)c1c[c]ccc1 | 98.9 |
| C-C | O=Cc1c[c]ccc1 + O=[C]O | 106.5 |
| C-O | O=[C]c1cccc(C=O)c1 + [OH] | 110.0 |
| C-H | O=[C]c1cccc(C(=O)O)c1 + [H] | 91.3 |
| C-H | O=Cc1[c]ccc(C(=O)O)c1 + [H] | 113.9 |
| C-H | O=Cc1c[c]cc(C(=O)O)c1 + [H] | 113.3 |
| C-H | O=Cc1cc[c]c(C(=O)O)c1 + [H] | 114.1 |
| O-H | [O]C(=O)c1cccc(C=O)c1 + [H] | 110.2 |
| C-H | O=Cc1[c]c(C(=O)O)ccc1 + [H] | 114.6 |

## CCC1CC(F)C(=O)O1

| bond | radicals formed | bond dissociation enthalpy (kcal/mol) |
| --- | --- | --- |
| C-C | [CH3] + [CH2]C1CC(F)C(=O)O1 | 91.5 |
| C-C | [CH2]C + O=C1O[CH]CC1F | 90.0 |
| C-F | CCC1C[CH]C(=O)O1 + [F] | 103.7 |
| C-H | [CH2]CC1CC(F)C(=O)O1 + [H] | 102.0 |
| C-H | C[CH]C1CC(F)C(=O)O1 + [H] | 99.9 |
| C-H | CC[C]1CC(F)C(=O)O1 + [H] | 96.6 |
| C-H | CCC1[CH]C(F)C(=O)O1 + [H] | 100.4 |
| C-H | CCC1C[C](F)C(=O)O1 + [H] | 93.4 |

## NC(=O)C12CSCCC1CCS2

| bond | radicals formed | bond dissociation enthalpy (kcal/mol) |
| --- | --- | --- |
| C-N | [NH2] + O=[C]C12CSCCC1CCS2 | 98.6 |
| C-C | N[C]=O + C1CC2CCS[C]2CS1 | 77.0 |
| N-H | [NH]C(=O)C12CSCCC1CCS2 + [H] | 111.1 |
| C-H | NC(=O)C12[CH]SCCC1CCS2 + [H] | 91.6 |
| C-H | NC(=O)C12CS[CH]CC1CCS2 + [H] | 93.5 |
| C-H | NC(=O)C12CSC[CH]C1CCS2 + [H] | 97.7 |
| C-H | NC(=O)C12CSCC[C]1CCS2 + [H] | 96.8 |
| C-H | NC(=O)C12CSCCC1[CH]CS2 + [H] | 99.0 |
| C-H | NC(=O)C12CSCCC1C[CH]S2 + [H] | 91.7 |

## C=CCNc1cccc(C(=O)OC)c1

| bond | radicals formed | bond dissociation enthalpy (kcal/mol) |
| --- | --- | --- |
| C-C | [CH]=C + [CH2]Nc1cccc(C(=O)OC)c1 | 91.5 |
| C-N | [CH2]C=C + COC(=O)c1cccc([NH])c1 | 59.3 |
| C-N | C=CC[NH] + COC(=O)c1c[c]ccc1 | 101.5 |
| C-C | C=CCNc1c[c]ccc1 + CO[C]=O | 107.8 |
| C-O | C=CCNc1cccc([C]=O)c1 + C[O] | 100.2 |
| C-O | C=CCNc1cccc(C([O])=O)c1 + [CH3] | 87.1 |
| C-H | [CH]=CCNc1cccc(C(=O)OC)c1 + [H] | 111.6 |
| C-H | C=[C]CNc1cccc(C(=O)OC)c1 + [H] | 108.2 |
| C-H | C=C[CH]Nc1cccc(C(=O)OC)c1 + [H] | 77.3 |
| N-H | C=CC[N]c1cccc(C(=O)OC)c1 + [H] | 90.0 |
| C-H | C=CCNc1[c]ccc(C(=O)OC)c1 + [H] | 112.7 |
| C-H | C=CCNc1c[c]cc(C(=O)OC)c1 + [H] | 112.5 |
| C-H | C=CCNc1cc[c]c(C(=O)OC)c1 + [H] | 114.7 |
| C-H | [CH2]OC(=O)c1cccc(NCC=C)c1 + [H] | 99.8 |
| C-H | C=CCNc1[c]c(C(=O)OC)ccc1 + [H] | 113.6 |

## CC(=O)c1ccccc1CN

| bond | radicals formed | bond dissociation enthalpy (kcal/mol) |
| --- | --- | --- |
| C-C | [CH3] + NCc1ccccc1[C]=O | 83.6 |
| C-C | C[C]=O + NCc1[c]cccc1 | 96.5 |
| C-C | CC(=O)c1[c]cccc1 + [CH2]N | 93.2 |
| C-N | [CH2]c1ccccc1C(C)=O + [NH2] | 74.4 |
| C-H | [CH2]C(=O)c1ccccc1CN + [H] | 95.9 |
| C-H | CC(=O)c1[c]cccc1CN + [H] | 111.0 |
| C-H | CC(=O)c1c[c]ccc1CN + [H] | 113.1 |
| C-H | CC(=O)c1cc[c]cc1CN + [H] | 112.6 |
| C-H | CC(=O)c1ccc[c]c1CN + [H] | 112.5 |
| C-H | CC(=O)c1ccccc1[CH]N + [H] | 78.1 |
| N-H | CC(=O)c1ccccc1C[NH] + [H] | 100.8 |

## CS(=O)C=CO

| bond | radicals formed | bond dissociation enthalpy (kcal/mol) |
| --- | --- | --- |
| C-S | [CH3] + O=[S]C=CO | 50.2 |
| C-S | C[S]=O + [CH]=CO | 71.6 |
| C-O | [CH]=CS(C)=O + [OH] | 114.8 |
| C-H | [CH2]S(=O)C=CO + [H] | 102.8 |
| C-H | CS(=O)[C]=CO + [H] | 113.9 |
| C-H | CS(=O)C=[C]O + [H] | 105.8 |
| O-H | CS(=O)C=C[O] + [H] | 91.1 |